Heats of reaction (computed, isolated molecules, 298.15 K, ±0.8 kcal/mol)

reaction	type	reaction enthalpy (kcal/mol)	ΔG (kcal/mol)
CC(=O)COC(=O)c1cccc(C)c1 + chlorine, ClCl = CC(=O)C(Cl)OC(=O)c1cccc(C)c1 + hydrogen chloride, Cl	chlorination of a saturated carbon	-27.3	-27.1
CC(=O)COC(=O)c1cccc(C)c1 + hydrogen, [H][H] = Cc1cccc(C(=O)OCC(C)O)c1	hydrogenation of the C=O bond	-16.5	-7.2
CC(=O)COC(=O)c1cccc(N(C)C)c1 + hydrogen, [H][H] = CC(O)COC(=O)c1cccc(N(C)C)c1	hydrogenation of the C=O bond	-16.4	-7.5
CC(=O)COC(=O)c1cccc(N(C)C)c1 + hydrogen cyanide, C#N = CN(C)c1cccc(C(=O)OCC(C)(O)C#N)c1	addition of hydrogen cyanide to the carbonyl group	-12.6	-0.3